Conformers, calculated (gas phase, atoms numbered as in the SMILES, hydrogens last, ±0.004 eV)

C#CC/C=N\CCN

conformer: shape | relative energy (eV)
1: C2-C3-C4-N5 175°; C4-N5-C6-C7 -109°; N5-C6-C7-N8 63°; C6-C7-N8-H17 171° | 0.000
2: C2-C3-C4-N5 -178°; C4-N5-C6-C7 -174°; N5-C6-C7-N8 63°; C6-C7-N8-H17 -178° | 0.010
3: C2-C3-C4-N5 -111°; C4-N5-C6-C7 175°; N5-C6-C7-N8 63°; C6-C7-N8-H17 -178° | 0.046
4: C2-C3-C4-N5 102°; C4-N5-C6-C7 -170°; N5-C6-C7-N8 -59°; C6-C7-N8-H17 -63° | 0.062
5: C2-C3-C4-N5 103°; C4-N5-C6-C7 -176°; N5-C6-C7-N8 59°; C6-C7-N8-H17 -54° | 0.063

C#CC/C=N/CCO

1: C2-C3-C4-N5 129°; C4-N5-C6-C7 131°; N5-C6-C7-O8 59°; C6-C7-O8-H17 -48° | 0.000
2: C2-C3-C4-N5 -128°; C4-N5-C6-C7 -175°; N5-C6-C7-O8 58°; C6-C7-O8-H17 -53° | 0.060
3: C2-C3-C4-N5 -129°; C4-N5-C6-C7 109°; N5-C6-C7-O8 -70°; C6-C7-O8-H17 169° | 0.067
4: C2-C3-C4-N5 129°; C4-N5-C6-C7 107°; N5-C6-C7-O8 -72°; C6-C7-O8-H17 162° | 0.082
5: C2-C3-C4-N5 -129°; C4-N5-C6-C7 -119°; N5-C6-C7-O8 -177°; C6-C7-O8-H17 72° | 0.102

C#CC/C=N\CCO

1: C2-C3-C4-N5 -92°; C4-N5-C6-C7 162°; N5-C6-C7-O8 56°; C6-C7-O8-H17 -50°; hydrogen bond O8-H···N5 2.28 Å | 0.000
2: C2-C3-C4-N5 -109°; C4-N5-C6-C7 165°; N5-C6-C7-O8 57°; C6-C7-O8-H17 -51°; hydrogen bond O8-H···N5 2.28 Å | 0.003
3: C2-C3-C4-N5 141°; C4-N5-C6-C7 -100°; N5-C6-C7-O8 67°; C6-C7-O8-H17 -72° | 0.026
4: C2-C3-C4-N5 -177°; C4-N5-C6-C7 102°; N5-C6-C7-O8 -72°; C6-C7-O8-H17 165° | 0.040
5: C2-C3-C4-N5 -145°; C4-N5-C6-C7 -95°; N5-C6-C7-O8 71°; C6-C7-O8-H17 -171° | 0.053

C#CC/C=N/COC

1: C2-C3-C4-N5 129°; C4-N5-C6-O7 -1°; N5-C6-O7-C8 178° | 0.000
2: C2-C3-C4-N5 -128°; C4-N5-C6-O7 129°; N5-C6-O7-C8 69° | 0.031
3: C2-C3-C4-N5 133°; C4-N5-C6-O7 130°; N5-C6-O7-C8 69° | 0.034

C#CC/C=N\COC

1: C2-C3-C4-N5 153°; C4-N5-C6-O7 52°; N5-C6-O7-C8 70° | 0.000
2: C2-C3-C4-N5 70°; C4-N5-C6-O7 158°; N5-C6-O7-C8 67° | 0.003
3: C2-C3-C4-N5 73°; C4-N5-C6-O7 169°; N5-C6-O7-C8 67° | 0.004
4: C2-C3-C4-N5 -102°; C4-N5-C6-O7 -177°; N5-C6-O7-C8 -66° | 0.011
5: C2-C3-C4-N5 111°; C4-N5-C6-O7 -169°; N5-C6-O7-C8 -66° | 0.014

C#CC/C=N/C[N+](=O)[O-]

1: C2-C3-C4-N5 -129°; C4-N5-C6-N7 111°; N5-C6-N7-O8 -45° | 0.000
2: C2-C3-C4-N5 133°; C4-N5-C6-N7 -105°; N5-C6-N7-O8 44° | 0.001
3: C2-C3-C4-N5 131°; C4-N5-C6-N7 117°; N5-C6-N7-O8 -47° | 0.018